# Heats of reaction, calculated (gas phase, 298.15 K, from a machine-learned potential, ±0.6 kcal/mol)

reaction: reaction enthalpy (kcal/mol)
- CCC(=O)OCCCl -> C=COC(=O)CC + Cl: 13.5
- CCC(=O)OCCCl + ClCl -> CC(Cl)C(=O)OCCCl + Cl: -26.3
- CCC(=O)OCCCl + O -> CCC(=O)O + OCCCl: 2.2
- CCC(=O)OCCCl + C -> CCOC(=O)CC + CCl: 2.9
- CCC(=O)OCCCl + C -> CCC + O=COCCCl: 10.4
- CCC(=O)OCCCl + O -> CCC(=O)OCCO + Cl: 4.5
- CCC(=O)OCCCl + ClCl -> CCC(=O)OC(Cl)CCl + Cl: -30.0
- CCC(=O)OCCN + C -> CCOC(=O)CC + CN: 4.7
- CCC(=O)OCCN + ClCl -> NCCOC(=O)CCCl + Cl: -27.7
- CCC(=O)OCCN + ClCl -> CC(Cl)C(=O)OCCN + Cl: -26.6
- CCC(=O)OCCN + O -> CCC(=O)O + NCCO: 2.5